Conformers (calculated, isolated molecules, atoms numbered as in the SMILES, hydrogens last, ±0.1 kcal/mol)

**C[C@@H]1C(=O)NC(=O)[C@@H]1C(=O)O**

conformer: shape | energy above the lowest (kcal/mol)
- 1: C6-C8-C9-O10 -160°; C8-C9-O11-H18 -5°; hydrogen bond O11-H···O7 1.80 Å | 0.00
- 2: C6-C8-C9-O10 -41°; C8-C9-O11-H18 178° | 0.69
- 3: C6-C8-C9-O10 141°; C8-C9-O11-H18 -179° | 0.76

**C#CC[C@@H](C=C)OC(=O)Cc1ccc(OC)cc1**

- 1: C2-C3-C4-C5 -180°; C3-C4-C5-C6 -123°; C3-C4-O7-C8 135°; C4-O7-C8-O9 7°; O7-C8-C10-C11 77° | 0.00
- 2: C2-C3-C4-C5 -68°; C3-C4-C5-C6 117°; C3-C4-O7-C8 72°; C4-O7-C8-O9 7°; O7-C8-C10-C11 71° | 0.26
- 3: C2-C3-C4-C5 66°; C3-C4-C5-C6 -115°; C3-C4-O7-C8 80°; C4-O7-C8-O9 5°; O7-C8-C10-C11 82° | 0.37
- 4: C2-C3-C4-C5 -60°; C3-C4-C5-C6 121°; C3-C4-O7-C8 79°; C4-O7-C8-O9 5°; O7-C8-C10-C11 85° | 0.59
- 5: C2-C3-C4-C5 62°; C3-C4-C5-C6 120°; C3-C4-O7-C8 82°; C4-O7-C8-O9 -1°; O7-C8-C10-C11 2° | 0.81

**FC(F)(F)Nc1nnns1**

- 1: F1-C2-N5-C6 58°; C2-N5-C6-N7 153° | 0.00
- 2: F1-C2-N5-C6 55°; C2-N5-C6-N7 12° | 2.59

**C#C[C@@]12CO[C@@H](C(=O)Nc3nnn[nH]3)[C@@H]1CCN2**

- 1: O5-C6-C7-O8 168°; C6-C7-N9-C10 -178°; C7-N9-C10-N11 -179°; hydrogen bond N14-H···O8 2.14 Å | 0.00
- 2: O5-C6-C7-O8 -174°; C6-C7-N9-C10 178°; C7-N9-C10-N11 180°; hydrogen bond N14-H···O8 2.13 Å | 0.03
- 3: O5-C6-C7-O8 -170°; C6-C7-N9-C10 174°; C7-N9-C10-N11 -176°; hydrogen bond N14-H···O8 2.14 Å | 0.56
- 4: O5-C6-C7-O8 164°; C6-C7-N9-C10 -177°; C7-N9-C10-N11 179°; hydrogen bond N14-H···O8 2.14 Å | 1.09
- 5: O5-C6-C7-O8 170°; C6-C7-N9-C10 -179°; C7-N9-C10-N11 -179°; hydrogen bond N14-H···O8 2.14 Å | 1.36

**C#C[C@@]12CO[C@@H](C(=O)Nc3nnn[nH]3)[C@H]1CCN2**

- 1: O5-C6-C7-O8 176°; C6-C7-N9-C10 173°; C7-N9-C10-N11 -171°; hydrogen bond N14-H···O8 2.13 Å | 0.00
- 2: O5-C6-C7-O8 176°; C6-C7-N9-C10 175°; C7-N9-C10-N11 -171°; hydrogen bond N14-H···O8 2.13 Å | 3.25

**C#C[C@@]12CO[C@H](C(=O)Nc3nnn[nH]3)[C@@H]1CCN2**

- 1: O5-C6-C7-O8 140°; C6-C7-N9-C10 -172°; C7-N9-C10-N11 171°; hydrogen bond N9-H···N18 2.13 Å; hydrogen bond N14-H···O8 2.14 Å | 0.00
- 2: O5-C6-C7-O8 178°; C6-C7-N9-C10 -179°; C7-N9-C10-N11 180°; hydrogen bond N14-H···O8 2.13 Å | 0.19
- 3: O5-C6-C7-O8 175°; C6-C7-N9-C10 -180°; C7-N9-C10-N11 -179°; hydrogen bond N14-H···O8 2.14 Å | 2.61
- 4: O5-C6-C7-O8 172°; C6-C7-N9-C10 -177°; C7-N9-C10-N11 179°; hydrogen bond N14-H···O8 2.13 Å | 2.63